## Calculated geometry and vibrations (gas phase, Å, at the energy minimum)

### CO/C(=C\Nc1cnsn1)O[C@H]1SCCCN1CCO, C11H18N4O3S2

38
CO/C(=C\Nc1cnsn1)O[C@H]1SCCCN1CCO C11H18N4O3S2
C -0.4243 3.1305 -2.0586
O -1.3128 2.5137 -1.1208
C -0.8126 1.4112 -0.5163
C -1.5461 0.3035 -0.3932
N -2.8173 0.1873 -0.9749
C -3.2670 -1.0152 -1.4303
C -4.5338 -1.2091 -2.0740
N -4.7815 -2.4579 -2.3896
S -3.5071 -3.3509 -1.9042
N -2.5843 -2.1396 -1.2822
O 0.4381 1.5913 -0.0146
C 1.2841 0.4431 -0.0225
S 2.9969 1.0479 -0.1828
C 3.1594 1.7552 1.4782
C 2.7715 0.7537 2.5551
C 1.3208 0.3101 2.3939
N 1.0250 -0.3702 1.1340
C 1.5871 -1.7173 1.0176
C 0.6099 -2.6998 0.4010
O 0.3669 -2.3777 -0.9566
H -0.9770 3.9581 -2.4894
H 0.4719 3.4923 -1.5625
H -0.1483 2.4206 -2.8392
H -1.1988 -0.5196 0.2035
H -3.2118 1.0189 -1.3787
H -5.2514 -0.4330 -2.2951
H 1.0897 -0.1566 -0.9110
H 2.5385 2.6494 1.5431
H 4.2013 2.0570 1.5665
H 2.8901 1.2173 3.5371
H 3.4400 -0.1086 2.5124
H 1.0336 -0.3634 3.2008
H 0.6699 1.1843 2.4544
H 1.8361 -2.0692 2.0201
H 2.5171 -1.7144 0.4383
H -0.3220 -2.6887 0.9723
H 1.0375 -3.7052 0.4680
H -0.5890 -2.3489 -1.0997

Frequencies (harmonic, cm-1): 26, 35, 46, 57, 71, 74, 92, 102, 120, 147, 153, 175, 199, 212, 227, 261, 278, 288, 310, 363, 365, 389, 413, 429, 448, 493, 502, 513, 573, 584, 602, 647, 656, 685, 691, 698, 759, 784, 796, 811, 834, 857, 861, 872, 879, 899, 906, 958, 992, 1030, 1047, 1052, 1064, 1081, 1103, 1107, 1121, 1170, 1181, 1186, 1202, 1222, 1229, 1237, 1250, 1270, 1303, 1316, 1327, 1346, 1359, 1369, 1376, 1384, 1397, 1404, 1413, 1414, 1458, 1475, 1479, 1482, 1488, 1498, 1504, 1510, 1518, 1534, 1588, 1776, 3004, 3007, 3032, 3042, 3046, 3053, 3056, 3079, 3082, 3098, 3100, 3114, 3130, 3168, 3214, 3277, 3639, 3681
Zero-point energy: 191.9 kcal/mol
Entropy at 298.15 K (vibrations below 60 cm^-1 counted as 60): 619.3 J/(mol K)
Rotational constants (GHz): 0.498, 0.170, 0.140

### CO/C(=C\SC)c1ccc(S)c(OC/C=N/O)n1, C11H14N2O3S2

32
CO/C(=C\SC)c1ccc(S)c(OC/C=N/O)n1 C11H14N2O3S2
C -1.9173 0.5350 -3.1877
O -2.5654 0.3266 -1.9337
C -1.6830 0.3666 -0.8792
C -1.5043 1.5134 -0.2062
S -2.3361 2.9757 -0.6411
C -1.5257 4.1138 0.4972
C -1.0217 -0.8954 -0.5309
C -1.3660 -2.0842 -1.1565
C -0.6953 -3.2501 -0.7927
C 0.2912 -3.2114 0.1763
S 1.1395 -4.6771 0.6362
C 0.5532 -1.9518 0.7554
O 1.5125 -1.9133 1.7081
C 1.7416 -0.6504 2.3444
C 2.5334 0.2724 1.4803
N 3.6797 0.6338 1.9003
O 4.2815 1.5140 0.9973
N -0.0648 -0.8458 0.4202
H -2.6902 0.4859 -3.9487
H -1.4389 1.5148 -3.2105
H -1.1708 -0.2399 -3.3710
H -0.8413 1.5333 0.6468
H -1.6867 3.8043 1.5269
H -0.4621 4.1852 0.2859
H -1.9859 5.0866 0.3445
H -2.1474 -2.0967 -1.8997
H -0.9442 -4.1910 -1.2651
H 1.9612 -4.0885 1.5089
H 2.3092 -0.8811 3.2404
H 0.7840 -0.2034 2.6063
H 2.1343 0.6202 0.5333
H 5.1258 1.6988 1.4144

Frequencies (harmonic, cm-1): 19, 32, 44, 54, 58, 73, 93, 104, 125, 148, 155, 170, 173, 192, 199, 237, 248, 264, 274, 297, 328, 355, 386, 422, 448, 454, 491, 559, 583, 611, 646, 713, 721, 739, 770, 778, 823, 839, 858, 896, 916, 941, 968, 972, 978, 999, 1022, 1038, 1062, 1101, 1121, 1146, 1161, 1183, 1219, 1250, 1263, 1282, 1302, 1320, 1336, 1360, 1383, 1438, 1458, 1473, 1480, 1488, 1492, 1493, 1500, 1513, 1601, 1620, 1656, 1699, 2732, 3022, 3051, 3077, 3093, 3142, 3149, 3150, 3152, 3160, 3186, 3203, 3227, 3842
Zero-point energy: 151.3 kcal/mol
Entropy at 298.15 K (vibrations below 60 cm^-1 counted as 60): 620.7 J/(mol K)
Rotational constants (GHz): 0.364, 0.224, 0.152

### CO/C(=C\SC)c1ccc(S)c(OC/C=N\O)n1, C11H14N2O3S2

32
CO/C(=C\SC)c1ccc(S)c(OC/C=N\O)n1 C11H14N2O3S2
C -2.0195 -1.1213 -3.0092
O -1.8007 0.2180 -2.5684
C -0.8744 0.2895 -1.5538
C 0.4314 0.4267 -1.8320
S 1.0376 0.5146 -3.4567
C 2.8022 0.4386 -3.0952
C -1.4007 0.2374 -0.1870
C -2.7604 0.1350 0.0685
C -3.1882 0.0609 1.3930
C -2.2681 0.0915 2.4265
S -2.8001 -0.0087 4.0962
C -0.9146 0.2121 2.0522
O 0.0017 0.2502 3.0498
C 1.3475 0.4817 2.6399
C 1.9208 -0.7051 1.9295
N 3.0524 -0.7302 1.3471
O 3.6760 0.5299 1.4508
N -0.4975 0.2822 0.8138
H -1.0936 -1.5555 -3.3877
H -2.4056 -1.7375 -2.1948
H -2.7533 -1.0684 -3.8077
H 1.1405 0.4990 -1.0188
H 3.1031 1.2888 -2.4881
H 3.3200 0.4801 -4.0499
H 3.0517 -0.4910 -2.5903
H -3.4646 0.1236 -0.7484
H -4.2431 -0.0191 1.6197
H -1.5804 0.0925 4.6305
H 1.8963 0.6702 3.5604
H 1.4099 1.3633 2.0054
H 1.3633 -1.6316 1.9036
H 4.5103 0.3828 1.0010

Frequencies (harmonic, cm-1): 18, 25, 47, 55, 58, 63, 89, 104, 124, 144, 155, 164, 171, 187, 226, 239, 242, 274, 285, 308, 323, 365, 385, 444, 456, 490, 498, 540, 611, 632, 701, 715, 725, 738, 770, 780, 829, 835, 842, 859, 911, 918, 944, 972, 980, 1000, 1029, 1055, 1067, 1094, 1107, 1125, 1152, 1183, 1221, 1253, 1273, 1293, 1310, 1321, 1338, 1354, 1361, 1400, 1450, 1473, 1478, 1484, 1490, 1492, 1500, 1513, 1600, 1623, 1655, 1718, 2732, 3021, 3050, 3078, 3093, 3131, 3142, 3149, 3153, 3186, 3197, 3197, 3227, 3850
Zero-point energy: 151.3 kcal/mol
Entropy at 298.15 K (vibrations below 60 cm^-1 counted as 60): 619.3 J/(mol K)
Rotational constants (GHz): 0.415, 0.240, 0.158

### CO/C(=C\c1ccc(C=O)cc1)c1ccccc1O[C@H]1CCOC1, C20H20O4

44
CO/C(=C\c1ccc(C=O)cc1)c1ccccc1O[C@H]1CCOC1 C20H20O4
C 1.7496 1.5219 0.0304
O 0.3670 1.1799 0.0865
C 0.0051 0.1570 0.9045
C -1.2542 0.0705 1.3794
C -2.3803 0.9787 1.1948
C -2.3699 2.1006 0.3526
C -3.4971 2.9041 0.2476
C -4.6538 2.6149 0.9672
C -5.8327 3.4865 0.8323
O -6.8838 3.3189 1.4112
C -4.6790 1.4978 1.8052
C -3.5593 0.6965 1.9113
C 1.0072 -0.8804 1.2499
C 1.3344 -1.1324 2.5788
C 2.2534 -2.1202 2.9207
C 2.8538 -2.8645 1.9166
C 2.5388 -2.6371 0.5785
C 1.6129 -1.6531 0.2454
O 1.1991 -1.3838 -1.0201
C 1.8981 -1.9670 -2.1163
C 1.1870 -1.4731 -3.3622
C 1.7271 -0.0547 -3.4751
O 3.0643 -0.1068 -2.9631
C 3.2737 -1.3426 -2.2896
H 1.7914 2.4813 -0.4762
H 2.3164 0.7915 -0.5436
H 2.1678 1.6202 1.0316
H -1.4567 -0.8079 1.9775
H -1.4844 2.3319 -0.2149
H -3.4817 3.7683 -0.4057
H -5.7014 4.3409 0.1431
H -5.5817 1.2794 2.3584
H -3.5797 -0.1705 2.5588
H 0.8630 -0.5336 3.3462
H 2.5014 -2.2966 3.9569
H 3.5743 -3.6311 2.1642
H 3.0102 -3.2348 -0.1866
H 1.9171 -3.0533 -2.0255
H 0.1065 -1.5176 -3.2572
H 1.4952 -2.0769 -4.2152
H 1.1369 0.6340 -2.8675
H 1.7652 0.3104 -4.4992
H 3.9095 -1.9982 -2.8924
H 3.7692 -1.1491 -1.3389

Frequencies (harmonic, cm-1): 18, 29, 39, 51, 60, 76, 92, 102, 112, 120, 134, 158, 177, 180, 188, 203, 225, 240, 307, 323, 336, 357, 391, 420, 432, 446, 464, 518, 535, 559, 600, 634, 638, 666, 673, 694, 735, 762, 763, 770, 792, 810, 828, 839, 857, 864, 870, 871, 878, 904, 926, 950, 961, 980, 994, 994, 999, 1016, 1023, 1023, 1035, 1068, 1086, 1115, 1126, 1134, 1141, 1161, 1177, 1179, 1190, 1202, 1215, 1230, 1240, 1242, 1259, 1270, 1291, 1308, 1316, 1330, 1336, 1337, 1346, 1372, 1376, 1384, 1412, 1416, 1449, 1482, 1482, 1492, 1498, 1511, 1522, 1525, 1536, 1544, 1607, 1627, 1646, 1650, 1687, 1747, 2922, 3018, 3044, 3045, 3068, 3080, 3096, 3109, 3130, 3144, 3153, 3168, 3175, 3182, 3185, 3192, 3203, 3209, 3216, 3246
Zero-point energy: 225.1 kcal/mol
Entropy at 298.15 K (vibrations below 60 cm^-1 counted as 60): 647.8 J/(mol K)
Rotational constants (GHz): 0.422, 0.117, 0.100

### CO/C(=C/c1ccccc1C(=O)O)OC(=O)C1CCCCC1, C17H20O5

42
CO/C(=C/c1ccccc1C(=O)O)OC(=O)C1CCCCC1 C17H20O5
C -3.1741 1.0841 1.7671
O -2.3730 0.3464 0.8578
C -1.1765 0.8785 0.5690
C -0.7113 2.0865 0.8983
C 0.6488 2.5367 0.5478
C 1.7340 1.7378 0.9298
C 3.0401 2.0835 0.6163
C 3.3010 3.2504 -0.0942
C 2.2444 4.0591 -0.4764
C 0.9256 3.7241 -0.1553
C -0.0950 4.6889 -0.6482
O 0.1131 5.5037 -1.5126
O -1.2925 4.6150 -0.0297
O -0.4828 0.0222 -0.2502
C 0.0622 -1.0810 0.3533
O 0.0543 -1.2328 1.5421
C 0.7022 -1.9825 -0.6751
C 1.2237 -3.2642 -0.0278
C 0.0915 -4.1976 0.3958
C -0.8565 -4.4895 -0.7631
C -1.3987 -3.1965 -1.3640
C -0.2577 -2.2983 -1.8289
H -4.0590 0.4824 1.9403
H -3.4592 2.0455 1.3387
H -2.6377 1.2424 2.7026
H -1.3640 2.7670 1.4164
H 1.5355 0.8428 1.5031
H 3.8529 1.4460 0.9352
H 4.3148 3.5285 -0.3426
H 2.4139 4.9675 -1.0354
H -1.8332 5.2962 -0.4500
H 1.5401 -1.3992 -1.0704
H 1.8543 -3.7722 -0.7620
H 1.8511 -3.0195 0.8288
H 0.5126 -5.1262 0.7831
H -0.4651 -3.7351 1.2129
H -1.6760 -5.1259 -0.4273
H -0.3208 -5.0437 -1.5405
H -1.9970 -2.6670 -0.6151
H -2.0630 -3.4124 -2.2017
H 0.3137 -2.8161 -2.6035
H -0.6364 -1.3756 -2.2641

Frequencies (harmonic, cm-1): 16, 20, 27, 32, 60, 65, 85, 93, 119, 148, 159, 197, 209, 230, 253, 262, 288, 302, 353, 373, 382, 395, 430, 442, 459, 481, 522, 534, 547, 588, 603, 606, 638, 653, 658, 728, 756, 782, 783, 801, 809, 819, 824, 868, 872, 886, 889, 915, 917, 947, 960, 994, 1014, 1043, 1055, 1058, 1062, 1092, 1105, 1109, 1130, 1134, 1144, 1164, 1179, 1186, 1194, 1210, 1221, 1228, 1256, 1287, 1296, 1301, 1306, 1322, 1329, 1358, 1362, 1379, 1387, 1389, 1391, 1394, 1410, 1479, 1483, 1484, 1491, 1497, 1501, 1503, 1512, 1516, 1524, 1612, 1649, 1730, 1787, 1812, 3012, 3019, 3025, 3033, 3034, 3042, 3044, 3077, 3079, 3090, 3098, 3106, 3110, 3169, 3183, 3196, 3204, 3216, 3249, 3763
Zero-point energy: 218.2 kcal/mol
Entropy at 298.15 K (vibrations below 60 cm^-1 counted as 60): 620.8 J/(mol K)
Rotational constants (GHz): 0.492, 0.164, 0.142

### CO/C(=C\c1ccccc1C(=O)O)OC(=O)C1CCCCC1, C17H20O5

42
CO/C(=C\c1ccccc1C(=O)O)OC(=O)C1CCCCC1 C17H20O5
C -2.1462 1.2835 1.8505
O -1.7619 1.5575 0.5054
C -1.0831 0.5934 -0.1356
C -1.1297 0.3655 -1.4507
C -1.9570 1.1197 -2.4017
C -2.0915 2.5041 -2.2239
C -2.8550 3.2806 -3.0804
C -3.5182 2.6925 -4.1522
C -3.4005 1.3285 -4.3499
C -2.6242 0.5350 -3.4987
C -2.6294 -0.9119 -3.8531
O -3.3964 -1.4041 -4.6443
O -1.6915 -1.6626 -3.2390
O -0.3188 -0.2385 0.6677
C 0.8393 0.3035 1.1684
O 1.1768 1.4311 0.9493
C 1.5942 -0.7239 1.9652
C 2.3455 -1.6515 0.9983
C 3.1433 -2.6978 1.7684
C 4.0992 -2.0457 2.7611
C 3.3515 -1.1171 3.7118
C 2.5587 -0.0650 2.9444
H -2.8244 2.0833 2.1259
H -1.2837 1.2964 2.5153
H -2.6554 0.3236 1.9215
H -0.5118 -0.4400 -1.8056
H -1.5719 2.9688 -1.4002
H -2.9258 4.3463 -2.9136
H -4.1153 3.2893 -4.8264
H -3.9077 0.8399 -5.1683
H -1.8277 -2.5566 -3.5778
H 0.8593 -1.3247 2.5083
H 3.0261 -1.0435 0.3950
H 1.6402 -2.1278 0.3168
H 3.6926 -3.3287 1.0688
H 2.4508 -3.3502 2.3088
H 4.6376 -2.8096 3.3231
H 4.8477 -1.4670 2.2119
H 2.6679 -1.7081 4.3292
H 4.0496 -0.6295 4.3928
H 3.2375 0.5799 2.3827
H 2.0095 0.5814 3.6306

Frequencies (harmonic, cm-1): 2, 13, 20, 26, 38, 54, 77, 90, 99, 147, 151, 164, 200, 223, 224, 239, 277, 288, 330, 348, 361, 373, 416, 428, 439, 465, 509, 519, 538, 588, 608, 632, 651, 679, 716, 725, 759, 778, 790, 802, 811, 816, 837, 843, 867, 890, 907, 910, 912, 945, 953, 991, 1010, 1045, 1054, 1064, 1071, 1092, 1095, 1113, 1125, 1136, 1140, 1161, 1182, 1182, 1185, 1216, 1222, 1230, 1248, 1276, 1292, 1303, 1307, 1325, 1332, 1349, 1369, 1378, 1380, 1389, 1392, 1394, 1417, 1485, 1488, 1489, 1492, 1494, 1499, 1502, 1512, 1515, 1523, 1611, 1650, 1732, 1782, 1820, 3019, 3020, 3025, 3028, 3040, 3044, 3045, 3079, 3080, 3083, 3088, 3093, 3120, 3167, 3187, 3202, 3218, 3221, 3256, 3766
Zero-point energy: 217.7 kcal/mol
Entropy at 298.15 K (vibrations below 60 cm^-1 counted as 60): 632.5 J/(mol K)
Rotational constants (GHz): 0.565, 0.126, 0.111